Bonds broken and formed (calculated, isolated molecules, 298.15 K, bond dissociation enthalpies in kJ/mol, machine-learned potential, ±3 kJ/mol):

COc1cccc(C(=O)CC(N)=O)c1 + hydrogen peroxide (OO) → COc1cccc(C(=O)O)c1 + NC(=O)CO; broken C-C in COc1cccc(C(=O)CC(N)=O)c1 343, O-O in hydrogen peroxide (OO) 210; formed C-O in COc1cccc(C(=O)O)c1 458, C-O in NC(=O)CO 386; ΔH 553 - 844 = -291 kJ/mol

CC#Cc1cccc(CC(N)=O)c1 + hydrogen peroxide (OO) → CC#Cc1cccc(O)c1 + NC(=O)CO; broken C-C in CC#Cc1cccc(CC(N)=O)c1 419, O-O in hydrogen peroxide (OO) 210; formed C-O in CC#Cc1cccc(O)c1 466, C-O in NC(=O)CO 386; ΔH 629 - 852 = -223 kJ/mol